Conformers (computed, gas phase, atoms numbered as in the SMILES, hydrogens last, from a machine-learned potential, ±0.1 kcal/mol)

**C[C@H](N)N(c1cn[nH]n1)c1cccc2c1[C@H](NN)C(O)(O)CS2**

conformer,shape,relative energy (kcal/mol)
1,C1-C2-N3-H28 177°; C1-C2-N4-C5 -166°; C2-N4-C5-C6 22°; C2-N4-C10-C11 -93°; C15-C16-N17-N18 -180°; hydrogen bond N18-H···O21 2.06 Å; hydrogen bond O20-H···N9 1.96 Å,0.00
2,C1-C2-N3-H28 169°; C1-C2-N4-C5 -77°; C2-N4-C5-C6 -174°; C2-N4-C10-C11 89°; C15-C16-N17-N18 67°; hydrogen bond O20-H···N3 1.95 Å,1.53
3,C1-C2-N3-H28 -60°; C1-C2-N4-C5 -81°; C2-N4-C5-C6 -172°; C2-N4-C10-C11 -99°; C15-C16-N17-N18 172°; hydrogen bond N18-H···O20 2.08 Å,2.41
4,C1-C2-N3-H28 170°; C1-C2-N4-C5 -75°; C2-N4-C5-C6 1°; C2-N4-C10-C11 86°; C15-C16-N17-N18 67°; hydrogen bond O21-H···N3 1.99 Å,3.11
5,C1-C2-N3-H28 -66°; C1-C2-N4-C5 68°; C2-N4-C5-C6 179°; C2-N4-C10-C11 -86°; C15-C16-N17-N18 -67°,4.99

**C[C@H](N)N(c1cn[nH]n1)c1cccc2c1[C@@H](NN)C(O)(O)CS2**

conformer,shape,relative energy (kcal/mol)
1,C1-C2-N3-H28 -49°; C1-C2-N4-C5 -170°; C2-N4-C5-C6 -6°; C2-N4-C10-C11 -76°; C15-C16-N17-N18 -152°; hydrogen bond N17-H···N9 2.23 Å,0.00
2,C1-C2-N3-H28 -56°; C1-C2-N4-C5 -156°; C2-N4-C5-C6 -5°; C2-N4-C10-C11 -96°; C15-C16-N17-N18 -69°; hydrogen bond N3-H···O20 2.21 Å,0.55
3,C1-C2-N3-H28 -45°; C1-C2-N4-C5 73°; C2-N4-C5-C6 169°; C2-N4-C10-C11 -82°; C15-C16-N17-N18 -153°,0.63
4,C1-C2-N3-H28 -180°; C1-C2-N4-C5 -165°; C2-N4-C5-C6 174°; C2-N4-C10-C11 -90°; C15-C16-N17-N18 41°,0.95
5,C1-C2-N3-H28 69°; C1-C2-N4-C5 -72°; C2-N4-C5-C6 170°; C2-N4-C10-C11 -84°; C15-C16-N17-N18 47°,1.26

**C[C@H](N)O[C@H](N)c1ccnc2c([N+](=O)[O-])[nH]c(Cl)c12**

conformer,shape,relative energy (kcal/mol)
1,C1-C2-N3-H24 -42°; C1-C2-O4-C5 -172°; C2-O4-C5-N6 -92°; O4-C5-N6-H27 58°; O4-C5-C7-C8 15°,0.00
2,C1-C2-N3-H24 -45°; C1-C2-O4-C5 -168°; C2-O4-C5-N6 -81°; O4-C5-N6-H27 -55°; O4-C5-C7-C8 119°; hydrogen bond N6-H···N3 2.29 Å,0.73
3,C1-C2-N3-H24 -179°; C1-C2-O4-C5 -88°; C2-O4-C5-N6 -72°; O4-C5-N6-H27 -77°; O4-C5-C7-C8 17°,0.92
4,C1-C2-N3-H24 -177°; C1-C2-O4-C5 -105°; C2-O4-C5-N6 -164°; O4-C5-N6-H27 58°; O4-C5-C7-C8 -123°,1.90
5,C1-C2-N3-H24 -61°; C1-C2-O4-C5 -122°; C2-O4-C5-N6 67°; O4-C5-N6-H27 59°; O4-C5-C7-C8 121°,2.20